# Calculated bonds broken and formed (isolated molecules, 298.15 K, bond dissociation enthalpies in kJ/mol, ±2 kJ/mol)

C#CCOC(=O)C(N)N + hydrogen sulfide (S) → NS + C#CCOC(=O)CN
Broken: N-C in C#CCOC(=O)C(N)N 290, S-H in hydrogen sulfide (S) 380
Formed: N-S in NS 279, C-H in C#CCOC(=O)CN 338
ΔH = 670 - 617 = 53 kJ/mol

CC(=O)OC1CCC(C(F)(F)F)CC1CO + hydrogen chloride (Cl) → CC(=O)OC1CCC(C(F)(F)F)CC1Cl + methanol (CO)
Broken: C-C in CC(=O)OC1CCC(C(F)(F)F)CC1CO 363, Cl-H in hydrogen chloride (Cl) 431
Formed: C-Cl in CC(=O)OC1CCC(C(F)(F)F)CC1Cl 356, C-H in methanol (CO) 402
ΔH = 794 - 758 = 36 kJ/mol

COC(=O)c1ccccc1Cl + bromine (BrBr) → hydrogen bromide (Br) + COC(=O)c1ccc(Br)cc1Cl
Broken: H-C in COC(=O)c1ccccc1Cl 473, Br-Br in bromine (BrBr) 192
Formed: H-Br in hydrogen bromide (Br) 365, C-Br in COC(=O)c1ccc(Br)cc1Cl 342
ΔH = 665 - 707 = -42 kJ/mol

NCc1ccnnn1 + chlorine (ClCl) → hydrogen chloride (Cl) + NCc1cc(Cl)nnn1
Broken: H-C in NCc1ccnnn1 449, Cl-Cl in chlorine (ClCl) 242
Formed: H-Cl in hydrogen chloride (Cl) 431, C-Cl in NCc1cc(Cl)nnn1 383
ΔH = 691 - 814 = -123 kJ/mol